**Spring of single atoms of H and O, H12O13, computed**

Start (Å):
O 1.32 -0.15 -0.04
H 0.92 0.98 0.13
O 0.33 1.23 0.36
H -0.56 1.13 0.50
O -1.10 0.75 0.72
H -1.27 -0.10 0.87
O -1.11 -0.89 1.06
H -0.41 -1.31 1.17
O 0.57 -1.16 1.46
H 1.26 -0.59 1.47
O 1.29 0.18 1.72
H 0.86 0.92 1.86
O 0.05 1.29 2.09
H -0.71 1.21 2.33
O -1.20 0.44 2.56
H -1.30 -0.32 2.55
O -0.84 -1.14 2.86
H -0.05 -1.31 3.02
O 0.74 -1.01 3.12
H 1.26 -0.36 3.32
O 1.22 0.55 3.50
H 0.77 1.08 3.72
O -0.04 1.25 3.81
H -0.82 1.07 4.04
O -1.27 0.31 4.22

Relaxed: 3 H2O2, 2 HO2, H2O (water) and 2 HO
Energy released: 2574 kcal/mol, ±2%